# Computed conformers (isolated molecules, atoms numbered as in the SMILES, hydrogens last, ±0.004 eV)

## C=C(C=O)/C=C\C(N)=O

conformer	shape	relative energy (eV)
1	C1-C2-C3-O4 177°; C1-C2-C5-C6 19°; C5-C6-C7-N8 164°; C6-C7-N8-H15 -173°	0.000
2	C1-C2-C3-O4 165°; C1-C2-C5-C6 138°; C5-C6-C7-N8 153°; C6-C7-N8-H15 -170°	0.030
3	C1-C2-C3-O4 178°; C1-C2-C5-C6 36°; C5-C6-C7-N8 75°; C6-C7-N8-H15 -4°	0.034
4	C1-C2-C3-O4 171°; C1-C2-C5-C6 -99°; C5-C6-C7-N8 -51°; C6-C7-N8-H15 -12°; hydrogen bond N8-H···O4 2.12 Å	0.050

## C[C@H]1C=C[C@H](CO)C=C1

conformer	shape	relative energy (eV)
1	C4-C5-C6-O7 -63°; C5-C6-O7-H19 44°	0.000
2	C4-C5-C6-O7 175°; C5-C6-O7-H19 74°	0.028
3	C4-C5-C6-O7 171°; C5-C6-O7-H19 174°	0.032
4	C4-C5-C6-O7 -63°; C5-C6-O7-H19 179°	0.094

## CC(=O)Oc1ncccc1C=O

conformer	shape	relative energy (eV)
1	C1-C2-O4-C5 -174°; C2-O4-C5-N6 88°; C9-C10-C11-O12 2°	0.000
2	C1-C2-O4-C5 -26°; C2-O4-C5-N6 -42°; C9-C10-C11-O12 0°	0.119
3	C1-C2-O4-C5 24°; C2-O4-C5-N6 54°; C9-C10-C11-O12 -163°	0.271